Computed isomers of C11H21NO2 (gas phase, 298.15 K, machine-learned potential, ±0.2 kcal/mol):

| isomer | relative enthalpy (kcal/mol) |
| --- | --- |
| C[C@@H]1CC[C@@H](NCCO)[C@H]2CCO[C@@H]21 | 8.4 |
| C[C@@H]1CC[C@@H](NCCO)[C@H]2CCO[C@H]21 | 1.1 |
| C[C@@H]1CC[C@@H](NCCO)[C@@H]2CCO[C@H]21 | 1.0 |
| C[C@@H]1CC[C@@H](NCCO)[C@@H]2CCO[C@@H]21 | 0.0 |